Computed tautomeric equilibria (isolated molecules, 298.15 K, ±0.6 kcal/mol)

tautomer A: tautomer B, ΔH (A to B) (kcal/mol), ΔG (A to B) (kcal/mol)
- O=C1C=Cc2ccc(F)nc2C1: Oc1ccc2ccc(F)nc2c1, -10.7, -10.0
- O=c1ccc2ccc(F)[nH]c-2c1: Oc1ccc2ccc(F)nc2c1, -21.0, -20.7
- OOC(O)=Cc1ccc(F)cc1: O=C(Cc1ccc(F)cc1)OO, -22.6, -22.1
- C=C(O)N=c1cccc(C(=C)O)[nH]1: CC(=O)Nc1cccc(C(C)=O)n1, -47.0, -48.3
- C=C(O)c1cccc(=NC(C)=O)[nH]1: CC(=O)Nc1cccc(C(C)=O)n1, -21.4, -22.3
- CC(=O)c1cccc(N=C(C)O)n1: CC(=O)Nc1cccc(C(C)=O)n1, -6.3, -7.4
- C=C(O)c1cccc(N=C(C)O)n1: CC(=O)Nc1cccc(C(C)=O)n1, -17.8, -19.2